Enthalpies of isomers, calculated (isolated molecules, 298.15 K, machine-learned potential, ±1 kJ/mol)

C8H6ClNO3:

isomer: relative enthalpy (kJ/mol)
O=[N+]([O-])c1ccc([C@H]2O[C@H]2Cl)cc1: 2
O=[N+]([O-])c1ccc([C@H]2O[C@@H]2Cl)cc1: 0

C13H25N:

C1CCC[C@H]2NCCCCC[C@@H]2CC1: 11
C1CCC[C@H]2NCCCCC[C@H]2CC1: 0